**Conformers (calculated, isolated molecules, atoms numbered as in the SMILES, hydrogens last, ±0.4 kJ/mol)**

COC[C@@H](CN)C(=O)OC

{"conformer": "1", "shape": "C1-O2-C3-C4 -176°; O2-C3-C4-C5 -66°; C3-C4-C5-N6 -170°; C4-C5-N6-H19 169°; C3-C4-C7-O8 -125°", "delta_e_kj_per_mol": 0.00}
{"conformer": "2", "shape": "C1-O2-C3-C4 179°; O2-C3-C4-C5 54°; C3-C4-C5-N6 54°; C4-C5-N6-H19 -69°; C3-C4-C7-O8 -34°", "delta_e_kj_per_mol": 2.65}
{"conformer": "3", "shape": "C1-O2-C3-C4 175°; O2-C3-C4-C5 176°; C3-C4-C5-N6 177°; C4-C5-N6-H19 -68°; C3-C4-C7-O8 -60°", "delta_e_kj_per_mol": 3.66}
{"conformer": "4", "shape": "C1-O2-C3-C4 173°; O2-C3-C4-C5 172°; C3-C4-C5-N6 57°; C4-C5-N6-H19 -69°; C3-C4-C7-O8 -48°", "delta_e_kj_per_mol": 4.15}
{"conformer": "5", "shape": "C1-O2-C3-C4 -179°; O2-C3-C4-C5 68°; C3-C4-C5-N6 -171°; C4-C5-N6-H19 -50°; C3-C4-C7-O8 155°", "delta_e_kj_per_mol": 6.68}

C=CCCC(=O)SCCCl

{"conformer": "1", "shape": "C1-C2-C3-C4 2°; C2-C3-C4-C5 71°; C3-C4-C5-O6 36°; C4-C5-S7-C8 -179°; C5-S7-C8-C9 -78°", "delta_e_kj_per_mol": 0.00}
{"conformer": "2", "shape": "C1-C2-C3-C4 -115°; C2-C3-C4-C5 61°; C3-C4-C5-O6 61°; C4-C5-S7-C8 174°; C5-S7-C8-C9 -76°", "delta_e_kj_per_mol": 0.72}
{"conformer": "3", "shape": "C1-C2-C3-C4 118°; C2-C3-C4-C5 -56°; C3-C4-C5-O6 107°; C4-C5-S7-C8 174°; C5-S7-C8-C9 -79°", "delta_e_kj_per_mol": 1.05}
{"conformer": "4", "shape": "C1-C2-C3-C4 -116°; C2-C3-C4-C5 -176°; C3-C4-C5-O6 67°; C4-C5-S7-C8 178°; C5-S7-C8-C9 80°", "delta_e_kj_per_mol": 1.50}
{"conformer": "5", "shape": "C1-C2-C3-C4 0°; C2-C3-C4-C5 -179°; C3-C4-C5-O6 18°; C4-C5-S7-C8 -177°; C5-S7-C8-C9 -80°", "delta_e_kj_per_mol": 2.28}

O=C(O)[C@@H](O)NBr

{"conformer": "1", "shape": "O1-C2-O3-H8 -2°; O1-C2-C4-O5 -8°; C2-C4-O5-H10 19°; C2-C4-N6-Br7 -64°; hydrogen bond O5-H···O1 2.10 Å", "delta_e_kj_per_mol": 0.00}
{"conformer": "2", "shape": "O1-C2-O3-H8 -171°; O1-C2-C4-O5 14°; C2-C4-O5-H10 -2°; C2-C4-N6-Br7 -69°; hydrogen bond O5-H···O1 2.07 Å", "delta_e_kj_per_mol": 0.25}
{"conformer": "3", "shape": "O1-C2-O3-H8 -171°; O1-C2-C4-O5 19°; C2-C4-O5-H10 -13°; C2-C4-N6-Br7 167°; hydrogen bond O5-H···O1 2.08 Å", "delta_e_kj_per_mol": 4.64}
{"conformer": "4", "shape": "O1-C2-O3-H8 -1°; O1-C2-C4-O5 -32°; C2-C4-O5-H10 30°; C2-C4-N6-Br7 175°; hydrogen bond O5-H···O1 2.20 Å", "delta_e_kj_per_mol": 4.97}
{"conformer": "5", "shape": "O1-C2-O3-H8 177°; O1-C2-C4-O5 -166°; C2-C4-O5-H10 95°; C2-C4-N6-Br7 155°; hydrogen bond O3-H···O5 1.98 Å", "delta_e_kj_per_mol": 6.02}